Bonds broken and formed (computed, isolated molecules, 298.15 K, bond dissociation enthalpies in kcal/mol, machine-learned potential, ±0.5 kcal/mol)

CC(CO)CC(C)(C)C + hydrogen sulfide, S → methanethiol, CS + CC(C)(C)CCCO: ΔH 4.4 kcal/mol
  broken: C-C in CC(CO)CC(C)(C)C 86.2, S-H in hydrogen sulfide, S 90.9
  formed: C-S in methanethiol, CS 74.4, C-H in CC(C)(C)CCCO 98.3